Effects of one substituent (calculated, gas phase, 298.15 K, ±2 kJ/mol)

Bond dissociation enthalpy:

substituent	molecule	product	bond dissociation enthalpy (kJ/mol)
2-furyl	COCCC(=O)C(O)c1ccco1	COCC[C]=O + O[CH]c1ccco1	282.0
propynyl	CC#CC(O)C(=O)CCOC	CC#C[CH]O + COCC[C]=O	293.4
2-hydroxyethyl	COCCC(=O)C(O)CCO	COCC[C]=O + O[CH]CCO	336.0
chloromethyl	COCCC(=O)C(O)CCl	COCC[C]=O + O[CH]CCl	336.2
fluoromethyl	COCCC(=O)C(O)CF	COCC[C]=O + O[CH]CF	340.6
H	COCCC(=O)CO	COCC[C]=O + [CH2]O	349.1

substituent	molecule	product	bond dissociation enthalpy (kJ/mol)
bromo	FN1CCC(Br)CC1	FN1C[CH]C(Br)CC1 + [H]	407.1
carbamoyl	NC(=O)C1CCN(F)CC1	NC(=O)C1[CH]CN(F)CC1 + [H]	415.1
methylthio	CSC1CCN(F)CC1	CSC1[CH]CN(F)CC1 + [H]	415.6
acetyl	CC(=O)C1CCN(F)CC1	CC(=O)C1[CH]CN(F)CC1 + [H]	415.9
dimethylamino	CN(C)C1CCN(F)CC1	CN(C)C1[CH]CN(F)CC1 + [H]	416.3
isopropyl	CC(C)C1CCN(F)CC1	CC(C)C1[CH]CN(F)CC1 + [H]	416.6
chloro	FN1CCC(Cl)CC1	FN1C[CH]C(Cl)CC1 + [H]	416.7
tert-butyl	CC(C)(C)C1CCN(F)CC1	CC(C)(C)C1[CH]CN(F)CC1 + [H]	416.9
hydroxymethyl	OCC1CCN(F)CC1	OCC1[CH]CN(F)CC1 + [H]	417.0
aminomethyl	NCC1CCN(F)CC1	NCC1[CH]CN(F)CC1 + [H]	417.2
nitro	O=[N+]([O-])C1CCN(F)CC1	O=[N+]([O-])C1[CH]CN(F)CC1 + [H]	417.5
phenyl	FN1CCC(c2ccccc2)CC1	FN1C[CH]C(c2ccccc2)CC1 + [H]	419.2
H	FN1CCCCC1	FN1C[CH]CCC1 + [H]	419.6
ethynyl	C#CC1CCN(F)CC1	C#CC1[CH]CN(F)CC1 + [H]	419.7
ethyl	CCC1CCN(F)CC1	CCC1[CH]CN(F)CC1 + [H]	420.1
methyl	CC1CCN(F)CC1	CC1[CH]CN(F)CC1 + [H]	420.7
benzyl	FN1CCC(Cc2ccccc2)CC1	FN1C[CH]C(Cc2ccccc2)CC1 + [H]	420.7
cyclopropyl	FN1CCC(C2CC2)CC1	FN1C[CH]C(C2CC2)CC1 + [H]	420.7
acetamido	CC(=O)NC1CCN(F)CC1	CC(=O)NC1[CH]CN(F)CC1 + [H]	421.1
vinyl	C=CC1CCN(F)CC1	C=CC1[CH]CN(F)CC1 + [H]	421.4
methoxy	COC1CCN(F)CC1	COC1[CH]CN(F)CC1 + [H]	421.4
formyl	O=CC1CCN(F)CC1	O=CC1[CH]CN(F)CC1 + [H]	421.5
methoxycarbonyl	COC(=O)C1CCN(F)CC1	COC(=O)C1[CH]CN(F)CC1 + [H]	421.6
mercapto	FN1CCC(S)CC1	FN1C[CH]C(S)CC1 + [H]	422.2
amino	NC1CCN(F)CC1	NC1[CH]CN(F)CC1 + [H]	422.3
hydroxy	OC1CCN(F)CC1	OC1[CH]CN(F)CC1 + [H]	422.6
carboxy	O=C(O)C1CCN(F)CC1	O=C(O)C1[CH]CN(F)CC1 + [H]	422.7
methylsulfonyl	CS(=O)(=O)C1CCN(F)CC1	CS(=O)(=O)C1[CH]CN(F)CC1 + [H]	424.0
trifluoromethyl	FN1CCC(C(F)(F)F)CC1	FN1C[CH]C(C(F)(F)F)CC1 + [H]	424.3
fluoro	FC1CCN(F)CC1	FC1[CH]CN(F)CC1 + [H]	425.5
cyano	N#CC1CCN(F)CC1	N#CC1[CH]CN(F)CC1 + [H]	426.2
acetoxy	CC(=O)OC1CCN(F)CC1	CC(=O)OC1[CH]CN(F)CC1 + [H]	427.5

Deprotonation enthalpy:

substituent	molecule	product	deprotonation enthalpy (kJ/mol)
nitro	CCCC(=O)NC[N+](=O)[O-]	CCCC(=O)N[CH-][N+](=O)[O-]	1441.9
formyl	CCCC(=O)NCC=O	CCCC(=O)N[CH-]C=O	1464.8
acetyl	CCCC(=O)NCC(C)=O	CCCC(=O)N[CH-]C(C)=O	1476.2
carboxy	CCCC(=O)NCC(=O)O	CCCC(=O)N[CH-]C(=O)O	1492.2
cyano	CCCC(=O)NCC#N	CCCC(=O)N[CH-]C#N	1502.6
methoxycarbonyl	CCCC(=O)NCC(=O)OC	CCCC(=O)N[CH-]C(=O)OC	1505.7
methylsulfonyl	CCCC(=O)NCS(C)(=O)=O	CCCC(=O)N[CH-]S(C)(=O)=O	1510.5
carbamoyl	CCCC(=O)NCC(N)=O	CCCC(=O)N[CH-]C(N)=O	1519.5